Vibrations (computed, isolated molecules, harmonic):

COc1c2c(cc3c1[C@H](O)C[C@H]3O)S[C@H](/C=N/O)C2, C13H15NO4S

Harmonic vibrations (cm^-1): 33, 50, 64, 78, 84, 100, 112, 159, 162, 190, 193, 224, 244, 248, 268, 289, 328, 346, 352, 367, 395, 406, 416, 458, 465, 478, 505, 585, 610, 626, 629, 678, 700, 735, 775, 811, 828, 887, 901, 929, 942, 960, 984, 990, 994, 1041, 1052, 1071, 1085, 1128, 1151, 1172, 1180, 1188, 1203, 1215, 1229, 1240, 1244, 1267, 1282, 1286, 1298, 1322, 1328, 1340, 1353, 1368, 1402, 1428, 1449, 1458, 1474, 1478, 1484, 1497, 1499, 1514, 1622, 1648, 1698, 3020, 3022, 3035, 3054, 3077, 3082, 3088, 3105, 3125, 3133, 3153, 3196, 3817, 3821, 3841
Zero-point energy: 704.9 kJ/mol
Entropy at 298.15 K (vibrations below 60 cm^-1 counted as 60): 578.6 J/(mol K)
Rotational constants (GHz): 0.697, 0.181, 0.151

CC(C)[C@]1([Si@@](C)(CO)CS(C)(=O)=O)CN[C@]2(CO)NCC[C@H]2C1, C15H32N2O4SSi

Harmonic vibrations (cm^-1): 30, 38, 47, 58, 75, 81, 85, 93, 116, 129, 141, 142, 160, 167, 182, 196, 206, 213, 218, 223, 238, 262, 272, 279, 280, 300, 315, 316, 330, 342, 369, 372, 380, 401, 409, 452, 489, 497, 513, 524, 531, 552, 582, 614, 638, 675, 682, 698, 714, 748, 755, 777, 793, 806, 812, 822, 844, 856, 875, 883, 903, 922, 928, 939, 950, 954, 968, 978, 979, 1004, 1021, 1026, 1038, 1062, 1085, 1096, 1113, 1122, 1126, 1134, 1151, 1168, 1170, 1176, 1183, 1192, 1201, 1214, 1242, 1244, 1253, 1268, 1287, 1300, 1306, 1332, 1336, 1351, 1355, 1358, 1360, 1361, 1372, 1380, 1386, 1402, 1404, 1415, 1421, 1425, 1436, 1451, 1459, 1463, 1464, 1466, 1488, 1491, 1496, 1497, 1502, 1506, 1509, 1518, 1525, 1532, 1536, 2951, 3010, 3018, 3021, 3033, 3038, 3040, 3044, 3052, 3052, 3060, 3065, 3067, 3076, 3089, 3094, 3101, 3107, 3111, 3118, 3120, 3121, 3125, 3127, 3129, 3146, 3166, 3175, 3486, 3509, 3722, 3842
Zero-point energy: 1256.7 kJ/mol
Entropy at 298.15 K (vibrations below 60 cm^-1 counted as 60): 723.3 J/(mol K)
Rotational constants (GHz): 0.312, 0.163, 0.134

COC(=O)[C@H]1C[C@H]([C@H](C)CO)CC[C@H]1B(O)O, C11H21BO5

Harmonic vibrations (cm^-1): 28, 46, 52, 66, 86, 101, 133, 154, 162, 176, 187, 207, 215, 244, 252, 273, 283, 296, 315, 370, 374, 425, 463, 468, 487, 532, 572, 598, 634, 663, 700, 775, 788, 802, 822, 866, 881, 908, 912, 924, 964, 976, 1025, 1034, 1040, 1052, 1053, 1080, 1091, 1098, 1118, 1126, 1130, 1169, 1185, 1198, 1219, 1222, 1237, 1242, 1263, 1267, 1299, 1314, 1319, 1345, 1348, 1370, 1378, 1387, 1403, 1404, 1412, 1413, 1418, 1430, 1445, 1479, 1488, 1497, 1497, 1500, 1502, 1507, 1515, 1518, 1756, 2973, 2986, 3013, 3014, 3026, 3030, 3035, 3036, 3045, 3063, 3068, 3082, 3094, 3103, 3113, 3128, 3151, 3183, 3694, 3839, 3846
Zero-point energy: 864.3 kJ/mol
Entropy at 298.15 K (vibrations below 60 cm^-1 counted as 60): 576.1 J/(mol K)
Rotational constants (GHz): 0.651, 0.294, 0.224

COC(=O)[C@H]1C[C@H]([C@@H](C)CO)CC[C@H]1B(O)O, C11H21BO5

Harmonic vibrations (cm^-1): 37, 47, 53, 75, 90, 104, 129, 136, 164, 177, 184, 198, 223, 235, 253, 278, 287, 322, 344, 370, 406, 424, 438, 465, 500, 504, 515, 540, 577, 590, 623, 651, 781, 789, 833, 858, 885, 908, 920, 942, 964, 975, 1012, 1028, 1034, 1045, 1051, 1059, 1086, 1087, 1100, 1120, 1128, 1169, 1185, 1202, 1205, 1220, 1226, 1246, 1264, 1268, 1298, 1318, 1320, 1340, 1350, 1365, 1374, 1389, 1395, 1403, 1408, 1409, 1413, 1422, 1435, 1478, 1491, 1496, 1503, 1505, 1506, 1508, 1511, 1520, 1772, 2969, 2991, 2994, 3011, 3013, 3023, 3033, 3043, 3053, 3055, 3064, 3073, 3094, 3103, 3105, 3115, 3146, 3177, 3838, 3859, 3890
Zero-point energy: 861.9 kJ/mol
Entropy at 298.15 K (vibrations below 60 cm^-1 counted as 60): 577.0 J/(mol K)
Rotational constants (GHz): 0.648, 0.306, 0.252

COc1ccc(/C=C/[C@H](C=O)C2CCC2)cc1, C15H18O2

Harmonic vibrations (cm^-1): 12, 29, 50, 57, 68, 100, 112, 130, 144, 190, 218, 234, 264, 282, 312, 354, 388, 413, 434, 452, 505, 530, 584, 600, 649, 701, 729, 760, 787, 816, 817, 833, 861, 868, 896, 917, 936, 948, 962, 975, 986, 992, 1024, 1029, 1063, 1082, 1101, 1128, 1144, 1179, 1183, 1196, 1202, 1214, 1216, 1240, 1251, 1257, 1259, 1272, 1286, 1289, 1304, 1325, 1330, 1343, 1372, 1396, 1420, 1455, 1480, 1483, 1490, 1507, 1517, 1518, 1555, 1623, 1660, 1696, 1773, 2920, 3008, 3022, 3048, 3050, 3067, 3070, 3091, 3115, 3126, 3132, 3137, 3145, 3160, 3173, 3190, 3208, 3221
Zero-point energy: 775.4 kJ/mol
Entropy at 298.15 K (vibrations below 60 cm^-1 counted as 60): 553.3 J/(mol K)
Rotational constants (GHz): 1.210, 0.157, 0.149

N#C[C@]1(/N=C/c2ccccc2)CCC[C@@H](CNc2cocn2)S1, C17H18N4OS

Harmonic vibrations (cm^-1): 13, 21, 27, 34, 48, 55, 89, 91, 118, 147, 152, 171, 211, 242, 262, 271, 285, 331, 353, 370, 376, 408, 411, 421, 467, 505, 513, 522, 551, 588, 615, 624, 626, 632, 652, 668, 703, 726, 740, 747, 767, 827, 853, 864, 871, 890, 896, 930, 935, 949, 975, 995, 996, 1005, 1014, 1017, 1026, 1043, 1048, 1071, 1081, 1094, 1103, 1128, 1134, 1146, 1171, 1175, 1192, 1207, 1218, 1245, 1257, 1260, 1286, 1323, 1331, 1332, 1335, 1353, 1369, 1375, 1389, 1399, 1402, 1415, 1476, 1482, 1487, 1487, 1493, 1500, 1532, 1559, 1629, 1652, 1666, 1692, 2268, 3022, 3035, 3041, 3044, 3051, 3060, 3072, 3088, 3106, 3115, 3175, 3186, 3197, 3207, 3212, 3285, 3308, 3575
Zero-point energy: 862.4 kJ/mol
Entropy at 298.15 K (vibrations below 60 cm^-1 counted as 60): 627.7 J/(mol K)
Rotational constants (GHz): 0.439, 0.114, 0.104